Dissociation curves (calculated, isolated molecules, molecules kept rigid in the shapes that they have in contact, zero with the same shapes far apart, ±0.004 eV)

N#CC/C=C/S and C#N, N···H:

distance (Å): energy (eV)
1.76: -0.128
1.96: -0.232
2.16: -0.255
2.36: -0.242
2.56: -0.217
2.86: -0.176
3.16: -0.141
3.66: -0.099
4.16: -0.071
5.16: -0.041
6.16: -0.026
8.16: -0.013

c1ccsc1 and COC=O, S···C:

3.25: -0.054
3.45: -0.126
3.65: -0.142
3.85: -0.133
4.05: -0.116
4.35: -0.089
4.65: -0.066
5.15: -0.040
5.65: -0.025
6.65: -0.012
7.65: -0.006
9.65: -0.002

N#C[C@@H]1CC1=O and COC=O, C···O:

2.63: -0.156
2.83: -0.280
3.03: -0.308
3.23: -0.293
3.43: -0.261
3.73: -0.207
4.03: -0.159
4.53: -0.101
5.03: -0.064
6.03: -0.026
7.03: -0.012
9.03: -0.003

C and N#N, C···N:

3.15: -0.002
3.35: -0.015
3.55: -0.018
3.75: -0.017
3.95: -0.014
4.25: -0.010
4.55: -0.007
5.05: -0.004
5.55: -0.002
6.55: -0.001
7.55: 0.000
9.55: 0.000